# Electron affinities of radicals, calculated (isolated molecules, 298.15 K, ±1.9 kJ/mol)

radical         anion            electron affinity (kJ/mol)
COCC[C](N)C#N   COCC[C-](N)C#N   87
COC[C](C)C#N    COC[C-](C)C#N    156
COCCC([NH])C#N  COCCC([NH-])C#N  162